**Reaction enthalpies from bond strengths (computed, gas phase, 298.15 K, bond dissociation enthalpies in kJ/mol, ±2 kJ/mol)**

C#CCC#CCC(N)=O + N -> C#CN + CC#CCC(N)=O: ΔH 28 kJ/mol
  broken: C-C in C#CCC#CCC(N)=O 466, N-H in N 449
  formed: C-N in C#CN 505, C-H in CC#CCC(N)=O 382

COC1CCN(C=O)C1 + C -> CC=O + COC1CCNC1: ΔH 85 kJ/mol
  broken: C-N in COC1CCN(C=O)C1 390, C-H in C 438
  formed: C-C in CC=O 353, N-H in COC1CCNC1 390

NCC(=O)C1CCCC1 + S -> NS + CC(=O)C1CCCC1: ΔH 36 kJ/mol
  broken: N-C in NCC(=O)C1CCCC1 338, S-H in S 380
  formed: N-S in NS 279, C-H in CC(=O)C1CCCC1 403